**Vibrations of C=CC/C=C/[C@@H](Br)C=O, C7H9BrO, calculated (gas phase, harmonic)**

Vibrational wavenumbers, cm⁻¹: 38, 53, 66, 89, 140, 202, 256, 268, 301, 380, 413, 436, 558, 664, 712, 798, 899, 933, 945, 993, 1002, 1023, 1037, 1094, 1137, 1138, 1178, 1229, 1256, 1320, 1328, 1339, 1374, 1411, 1457, 1480, 1697, 1708, 1781, 2956, 3024, 3060, 3142, 3143, 3148, 3153, 3168, 3238
Zero-point energy: 371.8 kJ/mol
Entropy at 298.15 K (vibrations below 60 cm^-1 counted as 60): 438.0 J/(mol K)
Rotational constants (GHz): 1.594, 0.507, 0.434